Binding of pairs of molecules (computed, gas phase, best geometry found, against the relaxed molecules far apart, from a machine-learned potential, ±0.1 kcal/mol)

pair: binding energy (kcal/mol)
- CC#CC with OC=O: 7.0
- CC(C)=O with O=S=O: 6.0
- NO with [SiH4]: 2.8
- O=CC1=C[C@@H]1Cl with CC(C)=O: 6.0
- NCO[SiH2]CF with N#Cc1ccccc1: 6.0
- C[NH3+] with Fc1ccccc1: 15.0

15
CC#CC and OC=O, binding energy 7.0 kcal/mol
C 0.65 0.41 -2.08
C -0.42 0.37 -1.09
C -1.31 0.35 -0.27
C -2.39 0.31 0.71
H 1.58 0.05 -1.64
H 0.80 1.42 -2.44
H 0.40 -0.23 -2.93
H -3.24 0.89 0.35
H -2.07 0.73 1.66
H -2.72 -0.71 0.88
O 0.87 -0.52 1.73
C 2.13 -0.85 1.46
O 2.65 -0.80 0.38
H 0.43 -0.25 0.90
H 2.64 -1.17 2.37

13
CC(C)=O and O=S=O, binding energy 6.0 kcal/mol
C 0.35 -0.77 0.72
C 0.34 0.49 -0.09
C 1.08 1.67 0.48
O -0.26 0.58 -1.15
H 0.06 -1.62 0.11
H 1.33 -0.94 1.16
H -0.37 -0.67 1.53
H 0.80 1.83 1.52
H 0.89 2.56 -0.11
H 2.15 1.45 0.47
O -2.87 -1.05 -0.66
S -2.19 -1.20 -1.91
O -1.30 -2.32 -2.06

10
NO and [SiH4], binding energy 2.8 kcal/mol
N 0.98 0.10 -1.14
O -0.02 -0.18 -2.12
H 1.72 -0.56 -1.34
H 1.33 1.02 -1.40
H -0.80 -0.34 -1.58
Si -0.62 -0.01 1.50
H -1.51 -0.08 2.68
H -1.43 -0.38 0.33
H 0.48 -0.96 1.69
H -0.12 1.37 1.38